**Computed vibrations (isolated molecules, harmonic)**

**COC(=O)[C@]12CSC[C@@]1(CCO)[C@H](OC)CCN2, C12H21NO4S**

Harmonic vibrations (cm^-1): 55, 67, 75, 90, 105, 115, 139, 163, 174, 183, 190, 208, 237, 239, 261, 285, 313, 330, 338, 367, 391, 400, 439, 446, 475, 503, 534, 559, 606, 652, 704, 723, 737, 762, 767, 803, 825, 869, 877, 900, 913, 943, 958, 990, 1015, 1034, 1044, 1055, 1075, 1083, 1117, 1131, 1142, 1161, 1177, 1185, 1186, 1191, 1199, 1222, 1230, 1234, 1246, 1252, 1271, 1295, 1300, 1314, 1350, 1355, 1382, 1394, 1402, 1413, 1439, 1456, 1470, 1476, 1486, 1487, 1494, 1497, 1498, 1504, 1507, 1508, 1508, 1512, 1520, 1784, 3001, 3014, 3015, 3019, 3023, 3045, 3066, 3075, 3078, 3079, 3081, 3091, 3097, 3106, 3133, 3133, 3144, 3149, 3183, 3549, 3732
Zero-point energy: 210.3 kcal/mol
Entropy at 298.15 K (vibrations below 60 cm^-1 counted as 60): 567.9 J/(mol K)
Rotational constants (GHz): 0.541, 0.330, 0.307

**COC(=O)[C@]12NCC[C@H]1CN[C@H]2N, C8H15N3O2**

Harmonic vibrations (cm^-1): 50, 66, 95, 157, 169, 189, 206, 233, 270, 317, 331, 366, 404, 439, 451, 529, 589, 630, 668, 738, 794, 808, 819, 865, 876, 903, 920, 960, 963, 976, 1017, 1039, 1062, 1078, 1086, 1116, 1145, 1176, 1180, 1185, 1216, 1225, 1234, 1259, 1279, 1280, 1301, 1330, 1343, 1348, 1380, 1389, 1420, 1454, 1477, 1486, 1495, 1496, 1509, 1512, 1525, 1658, 1777, 2966, 2992, 3045, 3067, 3067, 3082, 3098, 3101, 3122, 3150, 3180, 3479, 3520, 3551, 3584
Zero-point energy: 153.3 kcal/mol
Entropy at 298.15 K (vibrations below 60 cm^-1 counted as 60): 453.5 J/(mol K)
Rotational constants (GHz): 1.154, 0.702, 0.633

**COC(=O)[C@]12NCC[C@H]1CN[C@@H]2N, C8H15N3O2**

Harmonic vibrations (cm^-1): 48, 62, 124, 158, 165, 179, 209, 222, 298, 315, 343, 360, 377, 411, 490, 523, 583, 613, 717, 737, 777, 806, 832, 854, 867, 901, 932, 962, 968, 977, 1007, 1031, 1055, 1066, 1094, 1109, 1148, 1158, 1175, 1186, 1214, 1223, 1229, 1239, 1257, 1273, 1315, 1324, 1335, 1354, 1364, 1384, 1402, 1456, 1465, 1478, 1494, 1496, 1507, 1512, 1527, 1666, 1781, 2966, 3047, 3056, 3066, 3095, 3098, 3103, 3111, 3121, 3151, 3180, 3496, 3501, 3550, 3591
Zero-point energy: 153.3 kcal/mol
Entropy at 298.15 K (vibrations below 60 cm^-1 counted as 60): 452.1 J/(mol K)
Rotational constants (GHz): 1.189, 0.760, 0.592

**COC(=O)[C@]12NCCC[C@H]1[C@H](NC(=O)n1ncnc1N)S[C@H]2CO, C13H20N6O4S**

Harmonic vibrations (cm^-1): 17, 26, 32, 48, 74, 77, 96, 112, 139, 144, 152, 159, 165, 186, 196, 212, 245, 260, 287, 297, 307, 320, 333, 364, 370, 375, 408, 413, 439, 459, 487, 495, 538, 544, 568, 581, 603, 648, 651, 710, 730, 744, 750, 767, 785, 788, 798, 817, 863, 894, 911, 925, 942, 953, 959, 968, 1003, 1013, 1032, 1060, 1073, 1094, 1109, 1113, 1128, 1148, 1158, 1184, 1189, 1193, 1209, 1213, 1216, 1220, 1238, 1252, 1269, 1280, 1288, 1296, 1306, 1316, 1338, 1359, 1361, 1373, 1390, 1395, 1403, 1406, 1443, 1445, 1476, 1492, 1496, 1502, 1508, 1516, 1516, 1522, 1538, 1571, 1578, 1670, 1770, 1785, 2973, 3010, 3029, 3051, 3054, 3066, 3068, 3077, 3080, 3094, 3100, 3150, 3155, 3182, 3266, 3553, 3574, 3581, 3724, 3759
Zero-point energy: 224.6 kcal/mol
Entropy at 298.15 K (vibrations below 60 cm^-1 counted as 60): 659.1 J/(mol K)
Rotational constants (GHz): 0.428, 0.120, 0.117

**COC(=O)[C@]12NCCC[C@H]1[C@@H](NC(=O)n1ncnc1N)S[C@@H]2CO, C13H20N6O4S**

Harmonic vibrations (cm^-1): 13, 28, 34, 65, 68, 77, 96, 110, 125, 144, 155, 157, 159, 184, 213, 232, 254, 277, 288, 306, 311, 325, 332, 366, 370, 378, 401, 429, 448, 451, 492, 511, 530, 537, 553, 566, 651, 673, 688, 693, 744, 747, 767, 768, 781, 800, 815, 822, 853, 881, 908, 923, 938, 955, 968, 974, 988, 1033, 1046, 1068, 1077, 1092, 1098, 1106, 1120, 1147, 1161, 1169, 1179, 1186, 1196, 1211, 1216, 1226, 1232, 1238, 1244, 1278, 1296, 1298, 1310, 1322, 1332, 1340, 1360, 1378, 1394, 1397, 1403, 1406, 1433, 1443, 1478, 1492, 1495, 1496, 1504, 1506, 1508, 1521, 1535, 1563, 1578, 1669, 1766, 1788, 2956, 3024, 3044, 3062, 3065, 3073, 3073, 3088, 3096, 3096, 3122, 3125, 3149, 3184, 3265, 3526, 3567, 3571, 3722, 3788
Zero-point energy: 224.8 kcal/mol
Entropy at 298.15 K (vibrations below 60 cm^-1 counted as 60): 656.4 J/(mol K)
Rotational constants (GHz): 0.454, 0.134, 0.119